# Enthalpies of isomers (computed, gas phase, 298.15 K)

## C11H10N2 (±0.2 kcal/mol)

isomer	relative enthalpy (kcal/mol)
N#CC/C=C/C=N/c1ccccc1	0.0
N#CC/C=C\C=N\c1ccccc1	2.4
N#CC/C=C/C=N\c1ccccc1	2.7
N#CC/C=C\C=N/c1ccccc1	5.3

## C7H14BrN (±0.19 kcal/mol)

isomer	relative enthalpy (kcal/mol)
CC[C@H]1CCC[C@H](Br)N1	0.0
CC[C@H]1CCC[C@@H](Br)N1	5.4

## C13H18O (±0.2 kcal/mol)

isomer	relative enthalpy (kcal/mol)
C=C[C@H](CC(C)=O)C[C@H](C#CC)C=C	0.0
C=C[C@H](CC(C)=O)C[C@@H](C#CC)C=C	0.8

## C7H10O3 (±0.5 kcal/mol)

isomer	relative enthalpy (kcal/mol)
CC(=O)[C@H]1COC(=O)[C@@H]1C	0.0
C=C(C)[C@H]1C(=O)OC[C@@H]1O	15.7
C=C(C)[C@H]1COC(=O)[C@@H]1O	16.2
C=C[C@H]1COC(=O)[C@@H]1CO	17.1
C=CC[C@H]1COC(=O)[C@@H]1O	18.5
C=C[C@H]1C(=O)OC[C@@H]1CO	19.9
O=C1OC[C@H](C2CC2)[C@H]1O	24.6
C[C@H]1C(=O)OC[C@@H]1[C@@H]1CO1	28.2